Bond dissociation enthalpies of C=CCc1cc(CC=C)on1 (computed, gas phase, 298.15 K, ±2 kJ/mol)

bond,radicals formed,bond dissociation enthalpy (kJ/mol)
C-H,C=C[CH]c1cc(CC=C)no1 + hydrogen atom ([H]),324.6
C-H,C=C[CH]c1cc(CC=C)on1 + hydrogen atom ([H]),336.4
C-C,[CH2]c1cc(CC=C)no1 + vinyl radical ([CH]=C),368.3
C-C,vinyl radical ([CH]=C) + [CH2]c1cc(CC=C)on1,385.0
C-C,allyl radical ([CH2]C=C) + C=CCc1c[c]no1,394.0
C-C,C=CCc1c[c]on1 + allyl radical ([CH2]C=C),403.2
C-H,C=[C]Cc1cc(CC=C)on1 + hydrogen atom ([H]),455.8
C-H,C=[C]Cc1cc(CC=C)no1 + hydrogen atom ([H]),456.2
C-H,[CH]=CCc1cc(CC=C)on1 + hydrogen atom ([H]),465.9
C-H,[CH]=CCc1cc(CC=C)no1 + hydrogen atom ([H]),466.7
C-H,C=CCc1[c]c(CC=C)on1 + hydrogen atom ([H]),508.4